Reaction enthalpies from bond strengths (computed, gas phase, 298.15 K, bond dissociation enthalpies in kcal/mol, machine-learned potential, ±0.6 kcal/mol)

C=CC1C(=O)NC(=O)C1C#N + CCl → CC#N + C=CC1C(=O)NC(=O)C1Cl; broken C-C in C=CC1C(=O)NC(=O)C1C#N 109.7, C-Cl in CCl 83.6; formed C-C in CC#N 122.3, C-Cl in C=CC1C(=O)NC(=O)C1Cl 75.1; ΔH 193.3 - 197.4 = -4.1 kcal/mol